Reaction energies, calculated (isolated molecules, 298.15 K, machine-learned potential, ±4 kJ/mol)

reaction: ΔH (kJ/mol), ΔG (kJ/mol)
C=C(COC=CCC(=O)O)NC(C)=O + hydrogen ([H][H]) = CC(=O)NC(C)COC=CCC(=O)O: -113, -80
N#CCOCOCc1ccc([N+](=O)[O-])cc1 + water (O) = NC(=O)COCOCc1ccc([N+](=O)[O-])cc1: -89, -42
NC(=O)NC(=S)Nc1ccc([N+](=O)[O-])cc1 + water (O) = NC(=O)O + NC(=S)Nc1ccc([N+](=O)[O-])cc1: 9, 0